# Bond dissociation enthalpy by substituent, calculated (isolated molecules, 298.15 K, machine-learned potential, ±0.6 kcal/mol)

| substituent | molecule | product | bond dissociation enthalpy (kcal/mol) |
| --- | --- | --- | --- |
| amino | NCC(=O)Nc1cccc(C2CC2)c1 | NCC(=O)Nc1[c]c(C2CC2)ccc1 + [H] | 112.7 |
| formyl | O=CCC(=O)Nc1cccc(C2CC2)c1 | O=CCC(=O)Nc1[c]c(C2CC2)ccc1 + [H] | 113.0 |
| methoxy | COCC(=O)Nc1cccc(C2CC2)c1 | COCC(=O)Nc1[c]c(C2CC2)ccc1 + [H] | 113.4 |
| H | CC(=O)Nc1cccc(C2CC2)c1 | CC(=O)Nc1[c]c(C2CC2)ccc1 + [H] | 112.4 |
| isopropyl | CC(C)CC(=O)Nc1cccc(C2CC2)c1 | CC(C)CC(=O)Nc1[c]c(C2CC2)ccc1 + [H] | 112.7 |
| dimethylamino | CN(C)CC(=O)Nc1cccc(C2CC2)c1 | CN(C)CC(=O)Nc1[c]c(C2CC2)ccc1 + [H] | 112.7 |
| fluoro | O=C(CF)Nc1cccc(C2CC2)c1 | O=C(CF)Nc1[c]c(C2CC2)ccc1 + [H] | 112.9 |
| carbamoyl | NC(=O)CC(=O)Nc1cccc(C2CC2)c1 | NC(=O)CC(=O)Nc1[c]c(C2CC2)ccc1 + [H] | 112.5 |
| methyl | CCC(=O)Nc1cccc(C2CC2)c1 | CCC(=O)Nc1[c]c(C2CC2)ccc1 + [H] | 112.0 |
| hydroxy | O=C(CO)Nc1cccc(C2CC2)c1 | O=C(CO)Nc1[c]c(C2CC2)ccc1 + [H] | 112.8 |
| chloro | O=C(CCl)Nc1cccc(C2CC2)c1 | O=C(CCl)Nc1[c]c(C2CC2)ccc1 + [H] | 112.6 |
| acetoxy | CC(=O)OCC(=O)Nc1cccc(C2CC2)c1 | CC(=O)OCC(=O)Nc1[c]c(C2CC2)ccc1 + [H] | 113.4 |
| trifluoromethyl | O=C(CC(F)(F)F)Nc1cccc(C2CC2)c1 | O=C(CC(F)(F)F)Nc1[c]c(C2CC2)ccc1 + [H] | 113.6 |
| cyclopropyl | O=C(CC1CC1)Nc1cccc(C2CC2)c1 | O=C(CC1CC1)Nc1[c]c(C2CC2)ccc1 + [H] | 112.4 |
| aminomethyl | NCCC(=O)Nc1cccc(C2CC2)c1 | NCCC(=O)Nc1[c]c(C2CC2)ccc1 + [H] | 113.5 |
| methylsulfonyl | CS(=O)(=O)CC(=O)Nc1cccc(C2CC2)c1 | CS(=O)(=O)CC(=O)Nc1[c]c(C2CC2)ccc1 + [H] | 113.3 |
| hydroxymethyl | O=C(CCO)Nc1cccc(C2CC2)c1 | O=C(CCO)Nc1[c]c(C2CC2)ccc1 + [H] | 112.7 |
| ethynyl | C#CCC(=O)Nc1cccc(C2CC2)c1 | C#CCC(=O)Nc1[c]c(C2CC2)ccc1 + [H] | 113.4 |
| vinyl | C=CCC(=O)Nc1cccc(C2CC2)c1 | C=CCC(=O)Nc1[c]c(C2CC2)ccc1 + [H] | 112.7 |
| nitro | O=C(C[N+](=O)[O-])Nc1cccc(C2CC2)c1 | O=C(C[N+](=O)[O-])Nc1[c]c(C2CC2)ccc1 + [H] | 113.1 |
| ethyl | CCCC(=O)Nc1cccc(C2CC2)c1 | CCCC(=O)Nc1[c]c(C2CC2)ccc1 + [H] | 112.4 |
| acetamido | CC(=O)NCC(=O)Nc1cccc(C2CC2)c1 | CC(=O)NCC(=O)Nc1[c]c(C2CC2)ccc1 + [H] | 113.2 |
| tert-butyl | CC(C)(C)CC(=O)Nc1cccc(C2CC2)c1 | CC(C)(C)CC(=O)Nc1[c]c(C2CC2)ccc1 + [H] | 111.8 |
| acetyl | CC(=O)CC(=O)Nc1cccc(C2CC2)c1 | CC(=O)CC(=O)Nc1[c]c(C2CC2)ccc1 + [H] | 112.4 |
| methylthio | CSCC(=O)Nc1cccc(C2CC2)c1 | CSCC(=O)Nc1[c]c(C2CC2)ccc1 + [H] | 112.6 |
| mercapto | O=C(CS)Nc1cccc(C2CC2)c1 | O=C(CS)Nc1[c]c(C2CC2)ccc1 + [H] | 113.5 |
| cyano | N#CCC(=O)Nc1cccc(C2CC2)c1 | N#CCC(=O)Nc1[c]c(C2CC2)ccc1 + [H] | 112.6 |
| bromo | O=C(CBr)Nc1cccc(C2CC2)c1 | O=C(CBr)Nc1[c]c(C2CC2)ccc1 + [H] | 112.6 |
| methoxycarbonyl | COC(=O)CC(=O)Nc1cccc(C2CC2)c1 | COC(=O)CC(=O)Nc1[c]c(C2CC2)ccc1 + [H] | 112.4 |
| carboxy | O=C(O)CC(=O)Nc1cccc(C2CC2)c1 | O=C(O)CC(=O)Nc1[c]c(C2CC2)ccc1 + [H] | 113.0 |

| substituent | molecule | product | bond dissociation enthalpy (kcal/mol) |
| --- | --- | --- | --- |
| trifluoromethoxy | O=[N+]([O-])CCC(Cl)OC(F)(F)F | O=[N+]([O-])[CH]CC(Cl)OC(F)(F)F + [H] | 97.8 |
| methyl | CC(Cl)CC[N+](=O)[O-] | CC(Cl)C[CH][N+](=O)[O-] + [H] | 97.1 |
| nitro | O=[N+]([O-])CCC(Cl)[N+](=O)[O-] | O=[N+]([O-])[CH]CC(Cl)[N+](=O)[O-] + [H] | 98.3 |
| phenoxy | O=[N+]([O-])CCC(Cl)Oc1ccccc1 | O=[N+]([O-])[CH]CC(Cl)Oc1ccccc1 + [H] | 98.1 |
| cyclopropyl | O=[N+]([O-])CCC(Cl)C1CC1 | O=[N+]([O-])[CH]CC(Cl)C1CC1 + [H] | 96.9 |
| H | O=[N+]([O-])CCCCl | O=[N+]([O-])[CH]CCCl + [H] | 97.3 |
| vinyl | C=CC(Cl)CC[N+](=O)[O-] | C=CC(Cl)C[CH][N+](=O)[O-] + [H] | 97.1 |
| 2-thienyl | O=[N+]([O-])CCC(Cl)c1cccs1 | O=[N+]([O-])[CH]CC(Cl)c1cccs1 + [H] | 98.3 |

| substituent | molecule | product | bond dissociation enthalpy (kcal/mol) |
| --- | --- | --- | --- |
| fluoro | CSc1cccc(S(=O)(=O)NCF)c1 | CSc1[c]c(S(=O)(=O)NCF)ccc1 + [H] | 113.8 |
| formyl | CSc1cccc(S(=O)(=O)NCC=O)c1 | CSc1[c]c(S(=O)(=O)NCC=O)ccc1 + [H] | 113.3 |
| dimethylamino | CSc1cccc(S(=O)(=O)NCN(C)C)c1 | CSc1[c]c(S(=O)(=O)NCN(C)C)ccc1 + [H] | 113.4 |
| tert-butyl | CSc1cccc(S(=O)(=O)NCC(C)(C)C)c1 | CSc1[c]c(S(=O)(=O)NCC(C)(C)C)ccc1 + [H] | 113.5 |
| methylsulfonyl | CSc1cccc(S(=O)(=O)NCS(C)(=O)=O)c1 | CSc1[c]c(S(=O)(=O)NCS(C)(=O)=O)ccc1 + [H] | 113.6 |
| methyl | CCNS(=O)(=O)c1cccc(SC)c1 | CCNS(=O)(=O)c1[c]c(SC)ccc1 + [H] | 113.7 |
| isopropyl | CSc1cccc(S(=O)(=O)NCC(C)C)c1 | CSc1[c]c(S(=O)(=O)NCC(C)C)ccc1 + [H] | 113.7 |
| trifluoromethyl | CSc1cccc(S(=O)(=O)NCC(F)(F)F)c1 | CSc1[c]c(S(=O)(=O)NCC(F)(F)F)ccc1 + [H] | 113.4 |
| cyclopropyl | CSc1cccc(S(=O)(=O)NCC2CC2)c1 | CSc1[c]c(S(=O)(=O)NCC2CC2)ccc1 + [H] | 113.6 |
| nitro | CSc1cccc(S(=O)(=O)NC[N+](=O)[O-])c1 | CSc1[c]c(S(=O)(=O)NC[N+](=O)[O-])ccc1 + [H] | 113.8 |
| methylthio | CSCNS(=O)(=O)c1cccc(SC)c1 | CSCNS(=O)(=O)c1[c]c(SC)ccc1 + [H] | 113.8 |
| mercapto | CSc1cccc(S(=O)(=O)NCS)c1 | CSc1[c]c(S(=O)(=O)NCS)ccc1 + [H] | 113.7 |
| carbamoyl | CSc1cccc(S(=O)(=O)NCC(N)=O)c1 | CSc1[c]c(S(=O)(=O)NCC(N)=O)ccc1 + [H] | 114.1 |
| bromo | CSc1cccc(S(=O)(=O)NCBr)c1 | CSc1[c]c(S(=O)(=O)NCBr)ccc1 + [H] | 113.8 |
| ethynyl | C#CCNS(=O)(=O)c1cccc(SC)c1 | C#CCNS(=O)(=O)c1[c]c(SC)ccc1 + [H] | 113.5 |
| ethyl | CCCNS(=O)(=O)c1cccc(SC)c1 | CCCNS(=O)(=O)c1[c]c(SC)ccc1 + [H] | 113.6 |
| methoxy | COCNS(=O)(=O)c1cccc(SC)c1 | COCNS(=O)(=O)c1[c]c(SC)ccc1 + [H] | 113.7 |
| methoxycarbonyl | COC(=O)CNS(=O)(=O)c1cccc(SC)c1 | COC(=O)CNS(=O)(=O)c1[c]c(SC)ccc1 + [H] | 113.2 |
| aminomethyl | CSc1cccc(S(=O)(=O)NCCN)c1 | CSc1[c]c(S(=O)(=O)NCCN)ccc1 + [H] | 113.9 |
| acetoxy | CSc1cccc(S(=O)(=O)NCOC(C)=O)c1 | CSc1[c]c(S(=O)(=O)NCOC(C)=O)ccc1 + [H] | 113.2 |
| acetyl | CSc1cccc(S(=O)(=O)NCC(C)=O)c1 | CSc1[c]c(S(=O)(=O)NCC(C)=O)ccc1 + [H] | 113.3 |
| H | CNS(=O)(=O)c1cccc(SC)c1 | CNS(=O)(=O)c1[c]c(SC)ccc1 + [H] | 113.7 |
| hydroxymethyl | CSc1cccc(S(=O)(=O)NCCO)c1 | CSc1[c]c(S(=O)(=O)NCCO)ccc1 + [H] | 113.9 |
| acetamido | CSc1cccc(S(=O)(=O)NCNC(C)=O)c1 | CSc1[c]c(S(=O)(=O)NCNC(C)=O)ccc1 + [H] | 113.3 |
| hydroxy | CSc1cccc(S(=O)(=O)NCO)c1 | CSc1[c]c(S(=O)(=O)NCO)ccc1 + [H] | 113.9 |
| amino | CSc1cccc(S(=O)(=O)NCN)c1 | CSc1[c]c(S(=O)(=O)NCN)ccc1 + [H] | 113.6 |
| carboxy | CSc1cccc(S(=O)(=O)NCC(=O)O)c1 | CSc1[c]c(S(=O)(=O)NCC(=O)O)ccc1 + [H] | 113.4 |
| cyano | CSc1cccc(S(=O)(=O)NCC#N)c1 | CSc1[c]c(S(=O)(=O)NCC#N)ccc1 + [H] | 113.4 |
| vinyl | C=CCNS(=O)(=O)c1cccc(SC)c1 | C=CCNS(=O)(=O)c1[c]c(SC)ccc1 + [H] | 113.7 |
| chloro | CSc1cccc(S(=O)(=O)NCCl)c1 | CSc1[c]c(S(=O)(=O)NCCl)ccc1 + [H] | 113.8 |